Calculated forces (eV/Å, ±0.009) and positions (Å), distorted molecules. Atoms in the order of the SMILES, hydrogens last

O=C(COC(F)(F)F)/N=C/B(O)O:

Energy above the relaxed shape: 0.335 eV

O1: force (-0.075, 0.027, 0.086); at (0.286, -1.596, -2.012)
C2: force (0.056, -0.065, 0.161); at (-0.084, -0.615, -1.419)
C3: force (-0.011, 0.014, 0.053); at (0.090, 0.772, -2.008)
O4: force (-0.037, -0.035, -0.018); at (0.162, 1.802, -1.022)
C5: force (0.057, 0.009, 0.034); at (1.383, 1.996, -0.504)
F6: force (0.003, -0.015, -0.013); at (1.289, 2.883, 0.464)
F7: force (-0.013, -0.009, 0.010); at (2.257, 2.443, -1.409)
F8: force (-0.021, 0.028, -0.022); at (1.905, 0.866, 0.001)
N9: force (-1.775, 1.553, -2.551); at (-0.828, -0.661, -0.227)
C10: force (5.326, -2.405, 1.006); at (-0.421, -1.189, 0.806)
B11: force (-1.219, 0.147, 0.816); at (-1.221, -1.343, 2.105)
O12: force (0.043, 0.080, -0.220); at (-0.799, -1.966, 3.231)
O13: force (-0.311, 0.050, 0.259); at (-2.455, -0.802, 2.092)
H14: force (0.010, -0.009, 0.007); at (0.966, 0.772, -2.651)
H15: force (-0.015, 0.003, -0.013); at (-0.790, 1.002, -2.603)
H16: force (-2.077, 0.666, 0.375); at (0.708, -1.606, 0.750)
H17: force (0.082, -0.031, -0.013); at (0.083, -2.328, 3.170)
H18: force (-0.025, -0.008, 0.042); at (-2.631, -0.391, 1.240)

ClC=C=Cc1ccc(Cl)cc1:

Energy above the relaxed shape: 0.329 eV

Cl1: force (-0.344, 0.686, -0.511); at (-4.099, 1.518, -1.468)
C2: force (3.454, -1.106, -1.099); at (-3.540, 0.238, -0.511)
C3: force (-2.939, 1.093, 0.389); at (-2.338, -0.332, -0.719)
C4: force (0.687, 0.478, 0.076); at (-1.178, -0.882, -0.912)
C5: force (1.273, -1.319, 0.126); at (0.052, -0.364, -0.302)
C6: force (-1.715, -1.767, -1.356); at (1.280, -1.053, -0.514)
C7: force (1.740, -0.120, -0.073); at (2.443, -0.690, 0.097)
C8: force (-0.385, 0.420, -0.271); at (2.454, 0.418, 0.946)
Cl9: force (-0.143, -0.111, -0.063); at (3.936, 0.949, 1.672)
C10: force (0.009, -1.378, -0.317); at (1.282, 1.155, 1.154)
C11: force (0.556, 1.360, 0.279); at (0.081, 0.690, 0.580)
H12: force (-1.062, -0.505, 1.259); at (-4.176, -0.068, 0.248)
H13: force (0.011, -0.400, -0.235); at (-1.079, -1.706, -1.590)
H14: force (0.171, 1.651, 0.926); at (1.250, -2.001, -1.163)
H15: force (-0.928, 0.528, 0.498); at (3.387, -1.231, -0.153)
H16: force (-0.162, 0.407, 0.236); at (1.320, 2.002, 1.802)
H17: force (-0.222, 0.080, 0.134); at (-0.820, 1.250, 0.758)